Calculated reaction enthalpies from bond strengths (isolated molecules, 298.15 K, bond dissociation enthalpies in kcal/mol, ±0.4 kcal/mol)

COCC(=O)C=O + hydrogen, [H][H] -> glyoxal, O=CC=O + dimethyl ether, COC; broken C-C in COCC(=O)C=O 77.0, H-H in hydrogen, [H][H] 104.1; formed C-H in glyoxal, O=CC=O 87.6, C-H in dimethyl ether, COC 96.1; ΔH 181.1 - 183.7 = -2.6 kcal/mol